**Computed reaction thermochemistry (gas phase, 298.15 K, ±2 kJ/mol)**

reaction: type | heat of reaction (kJ/mol) | ΔG (kJ/mol)
FC1CCN=N1 + ClCl -> FC1CC(Cl)N=N1 + Cl: chlorination of a saturated carbon | -114.3 | -111.5